# Computed deprotonation enthalpies (gas phase, 298.15 K, ±2 kJ/mol)

## CN(C)c1cc(N)cc([N+](=O)[O-])c1

ion formed: atom | deprotonation enthalpy (kJ/mol)
- CN(C)c1cc([NH-])cc([N+](=O)[O-])c1: N | 1485

## CC(=O)Oc1ccc2ccc(Br)cc2n1

- [CH2-]C(=O)Oc1ccc2ccc(Br)cc2n1: C | 1478